Reaction thermochemistry, computed (isolated molecules, 298.15 K, machine-learned potential, ±0.6 kcal/mol)

reaction,type,ΔH (kcal/mol)
OCC(=S)OCBr -> O=CC(=S)OCBr + hydrogen ([H][H]),loss of hydrogen from the alcohol,23.6
OCCCOC(=S)CF -> O=CCCOC(=S)CF + hydrogen ([H][H]),loss of hydrogen from the alcohol,18.8
OCCOC(=S)CBr + ammonia (N) -> NCC(=S)OCCO + hydrogen bromide (Br),exchange of bromine for amino,3.5
C#CCC(C)CC#C + methane (C) -> acetylene (C#C) + C#CCC(C)CC,exchange of groups with methane,8.0